## Calculated conformers (isolated molecules, atoms numbered as in the SMILES, hydrogens last, ±0.4 kJ/mol)

### C#CC/N=C(\COC(C)=O)OC

conformer,shape,ΔE (kJ/mol)
1,C2-C3-N4-C5 71°; N4-C5-C6-O7 137°; C5-C6-O7-C8 -68°; C6-O7-C8-C9 178°; N4-C5-O11-C12 -3°,0.00
2,C2-C3-N4-C5 -76°; N4-C5-C6-O7 179°; C5-C6-O7-C8 -76°; C6-O7-C8-C9 176°; N4-C5-O11-C12 -4°,5.12
3,C2-C3-N4-C5 -81°; N4-C5-C6-O7 -76°; C5-C6-O7-C8 -179°; C6-O7-C8-C9 180°; N4-C5-O11-C12 1°,5.79
4,C2-C3-N4-C5 -58°; N4-C5-C6-O7 -43°; C5-C6-O7-C8 -70°; C6-O7-C8-C9 180°; N4-C5-O11-C12 0°,6.80
5,C2-C3-N4-C5 -173°; N4-C5-C6-O7 -162°; C5-C6-O7-C8 69°; C6-O7-C8-C9 -177°; N4-C5-O11-C12 4°,8.20

### FC(F)[C@H]1C[C@H](Cl)[C@H](F)C1

conformer,shape,ΔE (kJ/mol)
1,F1-C2-C4-C5 -176°,0.00
2,F1-C2-C4-C5 57°,2.69
3,F1-C2-C4-C5 66°,4.44
4,F1-C2-C4-C5 60°,6.33

### FC(F)[C@H]1C[C@H](F)[C@@H](Cl)C1

conformer,shape,ΔE (kJ/mol)
1,F1-C2-C4-C5 178°,0.00
2,F1-C2-C4-C5 180°,4.84

### FC(F)[C@H]1C[C@@H](F)[C@H](Cl)C1

conformer,shape,ΔE (kJ/mol)
1,F1-C2-C4-C5 64°,0.00
2,F1-C2-C4-C5 -179°,3.30
3,F1-C2-C4-C5 178°,10.63